## Computed conformers (gas phase, atoms numbered as in the SMILES, hydrogens last, ±0.1 kcal/mol)

### C1CO[C@@H]2CCS[C@@H]2C1

conformer: shape | energy above the lowest (kcal/mol)
1: C5 on C4 equatorial; S7 on C8 axial | 0.00
2: C5 on C4 axial; S7 on C8 equatorial | 2.95
3: differs in other angles | 3.99
4: differs in other angles | 4.86

### C1CO[C@@H]2CCS[C@H]2C1

1: C5 on C4 equatorial; S7 on C8 equatorial | 0.00
2: differs in other angles | 6.05

### C1CO[C@@H]2CN[C@@H](S[C@@H]3CC[C@@H]4SCO[C@H]43)S[C@@H]2C1

1: N6-C7-S8-C9 -168°; C7-S8-C9-C10 -177°; C5 on C4 axial; S17 on C18 equatorial; O3 on C4 equatorial; S8 on C7 equatorial; C19 on C18 axial | 0.00
2: N6-C7-S8-C9 34°; C7-S8-C9-C10 176°; C5 on C4 axial; S17 on C18 equatorial; O3 on C4 equatorial; S8 on C7 equatorial; C19 on C18 axial; hydrogen bond N6-H···O15 2.08 Å | 0.06
3: N6-C7-S8-C9 -63°; C7-S8-C9-C10 -65°; C5 on C4 axial; S17 on C18 equatorial; O3 on C4 equatorial; S8 on C7 equatorial; C19 on C18 axial | 0.76
4: N6-C7-S8-C9 -62°; C7-S8-C9-C10 87°; C5 on C4 axial; S17 on C18 equatorial; O3 on C4 equatorial; S8 on C7 equatorial; C19 on C18 axial | 1.43
5: N6-C7-S8-C9 -49°; C7-S8-C9-C10 -65° | 2.00

### C1CO[C@@H]2CN[C@@H](S[C@@H]3CC[C@H]4SCO[C@@H]43)S[C@@H]2C1

1: N6-C7-S8-C9 179°; C7-S8-C9-C10 -178°; C5 on C4 axial; S17 on C18 equatorial; O3 on C4 equatorial; S8 on C7 equatorial; C19 on C18 axial | 0.00
2: N6-C7-S8-C9 -34°; C7-S8-C9-C10 -153°; C5 on C4 axial; S17 on C18 equatorial; O3 on C4 equatorial; S8 on C7 equatorial; C19 on C18 axial; hydrogen bond N6-H···O15 2.17 Å | 0.97
3: N6-C7-S8-C9 -69°; C7-S8-C9-C10 -74°; C5 on C4 axial; S17 on C18 equatorial; O3 on C4 equatorial; S8 on C7 equatorial; C19 on C18 axial | 1.10
4: N6-C7-S8-C9 -72°; C7-S8-C9-C10 76°; C5 on C4 axial; S17 on C18 equatorial; O3 on C4 equatorial; S8 on C7 equatorial; C19 on C18 axial | 1.58
5: N6-C7-S8-C9 -154°; C7-S8-C9-C10 -171°; C5 on C4 axial; S17 on C18 equatorial; O3 on C4 equatorial; S8 on C7 equatorial; C19 on C18 axial | 1.77

### C1CO[C@@H]2CN[C@@H](S[C@@H]3CC[C@H]4SCO[C@H]43)S[C@@H]2C1

1: N6-C7-S8-C9 -51°; C7-S8-C9-C10 -60°; C5 on C4 equatorial; S17 on C18 axial; O3 on C4 axial; S8 on C7 axial; C19 on C18 equatorial | 0.00
2: N6-C7-S8-C9 -55°; C7-S8-C9-C10 79°; C5 on C4 equatorial; S17 on C18 axial; O3 on C4 axial; S8 on C7 axial; C19 on C18 equatorial | 1.43
3: N6-C7-S8-C9 178°; C7-S8-C9-C10 46°; C5 on C4 equatorial; S17 on C18 axial; O3 on C4 axial; S8 on C7 axial; C19 on C18 equatorial | 1.78
4: N6-C7-S8-C9 175°; C7-S8-C9-C10 -105°; C5 on C4 equatorial; S17 on C18 axial; O3 on C4 axial; S8 on C7 axial; C19 on C18 equatorial | 2.35
5: N6-C7-S8-C9 31°; C7-S8-C9-C10 -179° | 4.44

### C1CO[C@@H]2CN[C@@H](S[C@H]3CC[C@@H]4SCO[C@@H]43)S[C@@H]2C1

1: N6-C7-S8-C9 -43°; C7-S8-C9-C10 -175°; C5 on C4 equatorial; S17 on C18 axial; O3 on C4 axial; S8 on C7 axial; C19 on C18 equatorial | 0.00
2: N6-C7-S8-C9 56°; C7-S8-C9-C10 155°; C5 on C4 axial; S17 on C18 equatorial; O3 on C4 equatorial; S8 on C7 equatorial; C19 on C18 axial | 0.92
3: N6-C7-S8-C9 -177°; C7-S8-C9-C10 73°; C5 on C4 equatorial; S17 on C18 axial; O3 on C4 axial; S8 on C7 axial; C19 on C18 equatorial | 1.55
4: N6-C7-S8-C9 -79°; C7-S8-C9-C10 -63°; C5 on C4 axial; S17 on C18 equatorial; O3 on C4 equatorial; S8 on C7 equatorial; C19 on C18 axial | 2.02
5: N6-C7-S8-C9 42°; C7-S8-C9-C10 66°; C5 on C4 axial; S17 on C18 equatorial; O3 on C4 equatorial; S8 on C7 equatorial; C19 on C18 axial | 3.35